Tautomeric equilibria (computed, gas phase, 298.15 K, ±0.02 to 0.04 eV)

tautomer A: tautomer B; ΔH (A to B) (eV); ΔG (A to B) (eV)
C=CN(NC(C)=O)C(=O)O: C=CN(N=C(C)O)C(=O)O; 0.368; 0.381
C=CN(NC(C)=O)C(=O)O: C=CN(NC(=C)O)C(=O)O; 0.972; 0.995
Cn1cnc2c(CC#CC3CCC3)cc(C[N+](=O)[O-])c(B(O)O)c21: Cn1cnc2c(CC#CC3CCC3)cc(C=[N+]([O-])O)c(B(O)O)c21; 0.908; 0.889
CS(=O)(=O)COC(=O)CCc1ccccc1: CS(=O)(=O)COC(O)=CCc1ccccc1; 1.107; 1.086
CSCNC(=O)NCc1ccccc1: CSCNC(O)=NCc1ccccc1; 0.740; 0.746
CSCNC(=O)NCc1ccccc1: CSCN=C(O)NCc1ccccc1; 0.608; 0.629